**Proton affinities, computed (isolated molecules, 298.15 K, ±0.5 kcal/mol)**

CN=C(CCCl)S(C)=O

ion formed	atom	proton affinity (kcal/mol)
C[NH+]=C(CCCl)S(C)=O	N	223.0
CN=C(CCCl)S(C)=[OH+]	O	218.1

O=COC[SiH3]

ion formed	atom	proton affinity (kcal/mol)
[OH+]=COC[SiH3]	O	189.4
O=C[OH+]C[SiH3]	O	170.2

C#CCCC(=NCF)OC

ion formed	atom	proton affinity (kcal/mol)
C#CCCC(=[NH+]CF)OC	N	224.5
C#CCCC(=NCF)[OH+]C	O	184.7

CC(=O)OC(O)C(=O)CO

ion formed	atom	proton affinity (kcal/mol)
CC(=[OH+])OC(O)C(=O)CO	O	198.6
CC(=O)OC(O)C(=O)C[OH2+]	O	198.0
CC(=O)OC([OH2+])C(=O)CO	O	189.4
CC(=O)[OH+]C(O)C(=O)CO	O	182.8

NC(=O)c1ccc(C2CC2)cc1

ion formed	atom	proton affinity (kcal/mol)
NC(=[OH+])c1ccc(C2CC2)cc1	O	217.3

N#Cc1nc2ccc(O)cc2[nH]1

ion formed	atom	proton affinity (kcal/mol)
N#Cc1[nH]c2cc(O)ccc2[nH+]1	N	215.2
[NH+]#Cc1nc2ccc(O)cc2[nH]1	N	191.2
N#Cc1nc2ccc([OH2+])cc2[nH]1	O	172.6